**Calculated enthalpies of isomers (gas phase, 298.15 K)**

C9H15N5O (±0.7 kcal/mol):

| isomer | enthalpy above the lowest of these (kcal/mol) |
| --- | --- |
| CO[C@@]1(C)CC[C@H](/N=C/c2nn[nH]n2)C1 | 35.0 |
| CC(C)(C/C=N\O)[C@@H]1Cc2n[nH]nc2N1 | 48.5 |
| ON[C@@H](NC1CCCC1)c1cnnnc1 | 72.5 |
| O=C(Nc1c[nH]nn1)[C@@H]1CCCCCN1 | 0.0 |
| O/N=C\c1[nH]nnc1NCC1CCCC1 | 44.8 |

C13H15Cl (±0.2 kcal/mol):

| isomer | enthalpy above the lowest of these (kcal/mol) |
| --- | --- |
| Clc1ccc([C@@H]2CC[C@@H]2C2CC2)cc1 | 1.6 |
| Clc1ccc([C@@H]2CC[C@H]2C2CC2)cc1 | 0.0 |

C11H20N2O5S (±0.3 kcal/mol):

| isomer | enthalpy above the lowest of these (kcal/mol) |
| --- | --- |
| COC(=O)[C@@]12C[C@H](CO)C[C@@H]1C[C@@H](S(N)(=O)=O)CN2 | 0.0 |
| COC(=O)[C@@]12C[C@@H](CO)C[C@@H]1C[C@@H](S(N)(=O)=O)CN2 | 3.0 |
| COC(=O)[C@@]12C[C@H](CO)C[C@@H]1C[C@H](S(N)(=O)=O)CN2 | 4.9 |
| COC(=O)[C@@]12C[C@@H](CO)C[C@H]1C[C@@H](S(N)(=O)=O)CN2 | 4.9 |